One bond to hydrogen stretched or pressed, calculated positions (Å) and forces (eV/Å, ±0.009). Atoms in the order of the SMILES, hydrogens last

molecule,bond,relaxed length (Å),length (Å),"force on H, away from its neighbour (eV/Å)",energy above the relaxed shape (eV)
NCC(=O)CCC(=O)c1ccc(F)cc1,C2–H19,1.094,1.006,3.633,0.146
CN(C)[C@H]1CC[C@H](OC(F)(F)F)C1,C4–H20,1.102,1.323,-3.461,0.475

NCC(=O)CCC(=O)c1ccc(F)cc1

atom,x (Å),y (Å),z (Å),Fx (eV/Å),Fy (eV/Å),Fz (eV/Å)
N1,-2.915,2.865,2.311,0.074,0.009,0.051
C2,-2.850,2.277,0.991,3.092,-0.088,1.403
C3,-2.337,0.853,0.921,0.091,0.022,0.039
O4,-1.992,0.244,1.909,0.002,-0.023,0.008
C5,-2.302,0.210,-0.451,-0.018,-0.034,0.001
C6,-1.100,-0.705,-0.591,-0.015,-0.010,0.009
C7,0.188,0.085,-0.507,0.022,0.005,-0.004
O8,0.161,1.293,-0.365,-0.001,0.008,0.004
C9,1.485,-0.641,-0.599,-0.016,-0.019,-0.004
C10,2.668,0.101,-0.541,0.019,-0.030,-0.004
C11,3.901,-0.527,-0.620,-0.026,0.012,0.001
C12,3.929,-1.906,-0.755,0.010,0.013,0.002
F13,5.117,-2.519,-0.830,-0.002,-0.003,-0.002
C14,2.780,-2.673,-0.814,-0.015,-0.007,-0.005
C15,1.552,-2.028,-0.736,0.042,0.034,-0.001
H16,-1.983,2.892,2.705,-0.039,-0.002,0.008
H17,-3.442,2.255,2.923,0.008,0.011,-0.007
H18,-2.200,2.875,0.348,0.075,-0.004,0.038
H19,-3.758,2.297,0.559,-3.295,0.090,-1.527
H20,-2.301,0.980,-1.221,0.006,0.008,-0.010
H21,-3.223,-0.369,-0.560,0.007,0.004,-0.005
H22,-1.103,-1.448,0.209,-0.002,0.006,-0.007
H23,-1.124,-1.249,-1.538,0.001,0.001,0.004
H24,2.598,1.173,-0.433,0.003,0.013,0.001
H25,4.827,0.025,-0.577,0.003,0.000,0.001
H26,2.856,-3.745,-0.919,0.001,0.000,0.003
H27,0.649,-2.618,-0.779,-0.026,-0.018,0.002

CN(C)[C@H]1CC[C@H](OC(F)(F)F)C1

atom,x (Å),y (Å),z (Å),Fx (eV/Å),Fy (eV/Å),Fz (eV/Å)
C1,-2.248,-0.751,1.841,-0.068,0.026,0.035
N2,-0.929,-0.145,1.757,0.131,-0.302,-0.441
C3,-0.017,-0.886,2.616,0.013,-0.003,0.054
C4,-0.464,-0.150,0.375,-0.086,-2.663,-0.694
C5,-1.338,0.735,-0.542,-0.035,-0.160,-0.070
C6,-0.365,1.558,-1.408,0.000,0.000,-0.022
C7,0.989,0.901,-1.217,-0.003,-0.043,0.004
O8,1.034,-0.246,-2.112,0.032,0.030,-0.022
C9,2.235,-0.547,-2.603,-0.035,-0.021,0.030
F10,3.153,-0.764,-1.648,0.008,-0.005,0.002
F11,2.734,0.422,-3.383,0.011,0.015,-0.022
F12,2.131,-1.646,-3.331,0.002,0.021,0.005
C13,0.951,0.417,0.221,-0.003,-0.233,-0.122
H14,-2.590,-0.734,2.874,0.006,0.019,0.010
H15,-2.243,-1.797,1.495,0.044,0.021,-0.016
H16,-2.961,-0.196,1.236,0.002,-0.003,-0.005
H17,0.958,-0.406,2.644,-0.004,0.000,-0.003
H18,0.114,-1.927,2.282,-0.021,0.036,-0.031
H19,-0.417,-0.901,3.629,0.002,0.013,-0.008
H20,-0.464,-1.389,-0.090,0.018,3.235,1.230
H21,-1.955,1.391,0.071,0.016,-0.019,0.013
H22,-2.001,0.129,-1.156,0.002,0.021,0.004
H23,-0.297,2.581,-1.039,-0.005,-0.008,0.002
H24,-0.642,1.600,-2.460,0.002,-0.011,0.030
H25,1.826,1.555,-1.448,0.003,0.006,0.007
H26,1.742,-0.296,0.438,0.000,0.008,0.007
H27,1.063,1.281,0.880,-0.030,0.022,0.025